# Computed reaction enthalpies from bond strengths (isolated molecules, 298.15 K, bond dissociation enthalpies in kcal/mol, ±0.5 kcal/mol)

NC(=O)N1CCC(O)C1 + chlorine (ClCl) → NC(=O)Cl + OC1CCN(Cl)C1; broken C-N in NC(=O)N1CCC(O)C1 89.3, Cl-Cl in chlorine (ClCl) 57.8; formed C-Cl in NC(=O)Cl 84.4, N-Cl in OC1CCN(Cl)C1 55.9; ΔH 147.1 - 140.3 = 6.8 kcal/mol